## Calculated vibrations (isolated molecules, harmonic)

### C=C[C@H](OC(=O)CC(=C)C)C(F)F, C9H12F2O2

Frequencies (harmonic, cm-1): 14, 19, 50, 60, 76, 89, 134, 179, 192, 206, 306, 334, 361, 373, 408, 429, 476, 497, 568, 608, 636, 663, 699, 774, 858, 914, 919, 947, 957, 993, 998, 1022, 1036, 1055, 1074, 1110, 1127, 1152, 1166, 1180, 1273, 1304, 1315, 1325, 1330, 1362, 1393, 1423, 1434, 1452, 1454, 1471, 1493, 1500, 1698, 1710, 1812, 3033, 3066, 3083, 3094, 3113, 3125, 3133, 3146, 3163, 3186, 3236, 3258
Zero-point energy: 5.396 eV
Entropy at 298.15 K (vibrations below 60 cm^-1 counted as 60): 502.5 J/(mol K)
Rotational constants (GHz): 1.081, 0.531, 0.454

### COCC1=C[C@H](OC)C1, C7H12O2

Frequencies (harmonic, cm-1): 57, 64, 108, 140, 162, 192, 231, 306, 350, 381, 434, 476, 549, 724, 772, 863, 941, 946, 988, 1000, 1014, 1061, 1116, 1139, 1162, 1185, 1186, 1203, 1212, 1229, 1237, 1258, 1294, 1343, 1381, 1386, 1473, 1477, 1482, 1490, 1499, 1500, 1516, 1517, 1681, 2994, 2995, 2999, 3000, 3052, 3054, 3060, 3083, 3111, 3143, 3143, 3205
Zero-point energy: 4.933 eV
Entropy at 298.15 K (vibrations below 60 cm^-1 counted as 60): 413.9 J/(mol K)
Rotational constants (GHz): 3.632, 0.809, 0.761

### O=C(O)[C@@H]1CC[C@H](CCO)CC1, C9H16O3

Frequencies (harmonic, cm-1): 30, 38, 61, 108, 171, 207, 217, 264, 294, 313, 352, 398, 420, 438, 496, 537, 561, 581, 662, 735, 775, 799, 835, 874, 907, 921, 939, 952, 1002, 1014, 1061, 1088, 1101, 1112, 1124, 1137, 1148, 1167, 1202, 1215, 1247, 1280, 1301, 1317, 1330, 1336, 1350, 1372, 1377, 1386, 1395, 1403, 1412, 1423, 1424, 1479, 1483, 1492, 1499, 1506, 1523, 1807, 2999, 3001, 3016, 3024, 3031, 3036, 3038, 3046, 3047, 3065, 3088, 3099, 3108, 3111, 3771, 3843
Zero-point energy: 6.740 eV
Entropy at 298.15 K (vibrations below 60 cm^-1 counted as 60): 456.3 J/(mol K)
Rotational constants (GHz): 1.991, 0.468, 0.451